Computed reaction thermochemistry (gas phase, 298.15 K, ±3 kJ/mol)

reaction	reaction enthalpy (kJ/mol)	ΔG (kJ/mol)
C=CCSSCCC#N + hydrogen bromide (Br) = N#CCCSSCCCBr	-68	-22
C=CCSSCCC#N + water (O) = N#CCCSSCCCO	-35	15
C=CCSSCCC#N + 1,3-butadiene (C=CC=C) = N#CCCSSCC1CC=CCC1	-162	-102
C=CCSSCCC#N + hydrogen bromide (Br) = CC(Br)CSSCCC#N	-79	-33
C=CCSSCCC#N + hydrogen ([H][H]) = C=CCS + N#CCCS	-15	-34
C=CCSSCCC#N + hydrogen ([H][H]) = CCCSSCCC#N	-126	-90
C=CCSSCCC#N + chlorine (ClCl) = C=CCSSCC(Cl)C#N + hydrogen chloride (Cl)	-100	-98
C=CCSSCCC#N + hydrogen chloride (Cl) = N#CCCSSCCCCl	-62	-18